Reaction enthalpies from bond strengths (calculated, isolated molecules, 298.15 K, bond dissociation enthalpies in kJ/mol, machine-learned potential, ±3 kJ/mol):

N#CCC(=Cc1ccc([N+](=O)[O-])cc1)C1CC1 + hydrogen, [H][H] → CC(=Cc1ccc([N+](=O)[O-])cc1)C1CC1 + hydrogen cyanide, C#N: ΔH -17 kJ/mol
  broken: C-C in N#CCC(=Cc1ccc([N+](=O)[O-])cc1)C1CC1 435, H-H in hydrogen, [H][H] 435
  formed: C-H in CC(=Cc1ccc([N+](=O)[O-])cc1)C1CC1 359, C-H in hydrogen cyanide, C#N 528